A relaxed molecule, computed positions (Å). Atoms in the order of the SMILES, hydrogens last

N1: at (-1.191, 1.677, -4.666)
C2: at (-1.460, 1.035, -3.743)
C3: at (-1.770, 0.218, -2.572)
C4: at (-0.491, -0.265, -1.891)
C5: at (-0.737, -1.112, -0.679)
C6: at (0.460, -1.501, 0.144)
C7: at (0.919, -0.343, 0.998)
C8: at (0.105, 0.126, 2.032)
C9: at (0.507, 1.203, 2.810)
C10: at (1.725, 1.829, 2.564)
C11: at (2.539, 1.371, 1.536)
C12: at (2.136, 0.290, 0.757)
N13: at (-1.950, -1.414, -0.415)
O14: at (-2.064, -2.188, 0.754)
H15: at (-2.381, -0.627, -2.881)
H16: at (-2.370, 0.805, -1.879)
H17: at (0.113, -0.835, -2.600)
H18: at (0.118, 0.592, -1.592)
H19: at (0.210, -2.358, 0.766)
H20: at (1.265, -1.792, -0.534)
H21: at (-0.843, -0.363, 2.220)
H22: at (-0.130, 1.554, 3.610)
H23: at (2.037, 2.668, 3.171)
H24: at (3.488, 1.851, 1.340)
H25: at (2.773, -0.065, -0.042)
H26: at (-3.008, -2.356, 0.788)

Bonds of each atom but hydrogen, with their lengths:
N1: C2 1.156
C2: N1 1.156, C3 1.461
C3: C2 1.461, C4 1.527, H15 1.088, H16 1.088
C4: C3 1.527, C5 1.499, H17 1.092, H18 1.093
C5: C4 1.499, C6 1.504, N13 1.278
C6: C5 1.504, C7 1.510, H19 1.088, H20 1.092
C7: C6 1.510, C8 1.397, C12 1.393
C8: C7 1.397, C9 1.388, H21 1.083
C9: C8 1.388, C10 1.391, H22 1.081
C10: C9 1.391, C11 1.389, H23 1.082
C11: C10 1.389, C12 1.392, H24 1.081
C12: C7 1.393, C11 1.392, H25 1.082
N13: C5 1.278, O14 1.407
O14: N13 1.407, H26 0.959

Double bond: C5=N13
Triple bond: N1#C2
Aromatic bonds: C7:C8, C7:C12, C8:C9, C9:C10, C10:C11, C11:C12

C5=N13 Z: C6 and O14 on the same side

SMILES: N#CCC/C(Cc1ccccc1)=N/O